# Electron affinities of radicals, calculated (isolated molecules, 298.15 K, ±0.02 eV)

radical: anion | electron affinity (eV)
CC(=N[O])C(C)(C)C: CC(=N[O-])C(C)(C)C | 1.424
[NH]Cc1cnco1: [NH-]Cc1cnco1 | 1.186
O=C[C]1CCCCC1S: O=C[C-]1CCCCC1S | 1.961
O=CC1CCCCC1[S]: O=CC1CCCCC1[S-] | 2.479